# Geometry (calculated, gas phase, Å, at the energy minimum)

39
C20H18O
H -5.2379 0.1925 -2.3085
H -3.0805 -0.8481 -1.9622
C -1.8176 1.9782 -1.6196
H 2.9768 -2.2905 -1.6635
H -4.8334 1.5366 -1.2504
C -0.6391 2.6553 -1.2983
C -0.0415 0.9564 0.2651
C 2.8177 -1.9737 -0.6423
H -3.7303 -0.4737 -0.3809
C -1.2012 0.2650 -0.0365
H 4.7052 -3.5331 2.5881
H 4.2220 -3.3573 0.1784
H -1.4057 -0.6682 0.4734
H 1.4510 0.0875 3.5240
H -3.2991 3.4180 -2.1293
O 0.8064 0.4771 1.2481
H 1.3480 -0.4830 -1.2048
H 4.3109 -2.7939 4.9042
C 3.9955 -2.7439 2.7989
C 2.3730 -1.1151 1.9918
C -2.7763 2.5886 -2.6155
C 1.6735 -0.5250 0.9012
C -4.4182 0.8268 -1.9710
C -3.3490 -0.0213 -1.2973
C 3.5109 -2.5671 0.3772
C 1.8863 -0.9408 -0.3883
H 1.1677 2.6801 -0.1125
C 2.8482 -1.3006 4.3547
H -2.2100 3.0237 -3.4406
C 3.7748 -2.3311 4.0878
C 3.3015 -2.1499 1.7164
C 0.2562 2.1567 -0.3627
C -3.8060 1.5941 -3.1347
H 2.6806 -0.9823 5.3738
C -2.0998 0.7661 -0.9798
H -3.3258 0.8858 -3.8157
H -4.5732 2.1185 -3.7045
H -0.4222 3.5940 -1.7928
C 2.1607 -0.7023 3.3287
SMILES: c1ccc2c(Oc3ccc4c(c3)CCCC4)cccc2c1

27
C14H10N2O
C 2.1390 2.0064 -1.6262
H 1.8709 3.0451 -1.4882
H -3.0764 0.3152 3.0047
C -2.1066 0.0554 2.6013
C -1.9886 -0.1716 1.2078
H 3.0064 -1.5990 -2.0863
O 0.6052 -1.1172 -1.2501
C -2.9644 -0.3027 -1.0045
H -4.0674 0.1877 0.7551
C 1.5077 -0.1492 -1.5116
C -1.0157 -0.0518 3.4241
C -1.7029 -0.6351 -1.5452
C 3.6653 0.4571 -2.2133
H -3.8182 -0.2273 -1.6622
H 1.3617 -0.8815 1.1405
N 1.1796 1.1159 -1.3432
C 0.3957 -0.6173 1.5464
C -3.1034 -0.0716 0.3385
H 4.6651 0.2330 -2.5600
H 1.0999 -0.4770 3.5489
H -1.1179 0.1238 4.4856
C 2.7672 -0.5552 -1.9575
C -0.6220 -0.7245 -0.7178
C 0.2468 -0.3927 2.8908
H -1.5784 -0.8145 -2.6033
N 3.3680 1.7579 -2.0521
C -0.7167 -0.5093 0.6779
SMILES: c1ccc2c(Oc3ccncn3)cccc2c1

32
C15H9N5OS2
N -0.6442 -1.4911 -1.5111
S -0.6580 -1.9508 -4.0527
H -2.6710 1.4394 4.7177
H 0.6934 -1.9216 4.7178
H 2.5522 0.5150 -1.5244
C 0.3858 -1.1406 4.0379
H -2.1284 3.5368 1.0209
N 2.1349 -1.4939 -6.8521
N 1.7422 -0.2757 -7.0265
N -0.1947 -1.0083 -0.3455
N 1.2017 -0.5360 -2.6832
C 1.0763 -0.9751 2.8172
H 1.6913 -3.1794 -5.6560
C -0.3842 0.8896 2.2422
H -3.3437 3.2249 3.1614
C -1.8295 2.7468 1.6950
C -1.0708 0.7099 3.4706
C -2.5201 2.5704 2.9140
H -1.1975 -0.4468 5.2873
C -0.7828 1.9257 1.3642
O 1.4196 0.2028 0.7829
C -2.1477 1.5765 3.7808
H 1.9047 -1.6161 2.5528
S 0.4770 0.1186 -6.0005
C 0.6849 0.0080 1.9572
C 0.0600 -1.2387 -2.6009
H -0.2515 2.0686 0.4341
C 1.6366 -0.0616 -1.5393
C 0.4654 -1.4126 -5.2757
C -0.6645 -0.3208 4.3547
C 0.9173 -0.3087 -0.3560
C 1.4454 -2.1555 -5.8847
SMILES: c1ccc2c(Oc3cnc(Sc4cnns4)nn3)cccc2c1

27
C14H10N2O
C 3.0353 -1.2753 0.5063
C 1.5918 -0.0988 -2.7178
H -2.7167 2.9164 0.5356
C 2.1936 -0.6309 -0.4336
C 0.9053 0.2791 1.4393
C 1.1114 0.1516 0.0447
C -2.8956 1.8540 0.4417
H -3.3951 -1.8331 0.0746
H -5.1838 -0.3613 1.0195
H 1.5812 -0.2497 3.3861
C 0.5063 0.6765 -2.2546
C -1.9036 1.0128 -0.0887
N -4.0596 1.3698 0.8347
N -2.0623 -0.2831 -0.2250
H 1.7672 -0.1815 -3.7807
C 2.8152 -1.1418 1.8522
C 2.4126 -0.7416 -1.8295
H 3.4657 -1.6366 2.5594
H 3.2427 -1.3393 -2.1813
C 0.2816 0.7835 -0.9129
C -4.2351 0.0447 0.7000
O -0.7475 1.6083 -0.4674
H 3.8594 -1.8735 0.1402
H 0.0877 0.8860 1.8010
C -3.2479 -0.7670 0.1782
C 1.7414 -0.3542 2.3224
H -0.1512 1.1851 -2.9444
SMILES: c1ccc2c(Oc3cnccn3)cccc2c1

25
C12H9N3O
N -0.3579 2.9815 -0.5757
C -1.5475 0.2838 -0.7000
H -1.7499 -4.0819 1.1755
H 0.4192 -4.6198 2.2571
C 1.4163 3.9792 -1.5638
H 2.2597 -2.9566 2.2366
C -1.1370 -2.1323 0.5392
H -0.4944 5.0138 -1.2518
C 1.3194 -2.7199 1.7594
H 2.1145 4.6372 -2.0448
C -0.9305 -3.3779 1.1781
C -0.3283 0.0436 -0.1308
H -3.4880 -0.5651 -1.0720
N -2.3525 -1.9022 -0.0365
H 2.6103 2.2021 -1.3725
C -0.0803 -1.1899 0.5243
O 0.7474 0.8969 -0.1542
C 0.2703 -3.6649 1.7735
C 0.1252 4.1404 -1.1622
H -1.7768 1.2229 -1.1737
C -2.5190 -0.7397 -0.6203
N 1.7410 2.6795 -1.2249
C 1.1509 -1.5047 1.1467
C 0.6400 2.1504 -0.6421
H 1.9477 -0.7765 1.1348
SMILES: c1ccc2c(Oc3ncc[nH]3)ccnc2c1

36
C15H12N6O2S
N 0.4657 -2.5920 1.3891
H -1.3973 0.9893 1.4551
N -0.4360 -1.6897 0.9777
H -0.7051 -1.5869 0.0097
S -3.2162 2.4437 -1.6347
C -2.8208 1.0700 -0.6951
C -1.2578 1.2095 -2.1833
C 0.7348 -0.0006 -2.1302
H 3.1817 -2.4023 -0.3658
C 1.7557 2.0773 0.7973
O -0.1291 0.8551 -2.8102
H 0.4633 -1.5190 -3.5769
C 2.8548 -0.0665 0.9244
H 2.0797 -3.0741 -2.4660
N -0.1864 -1.3902 3.0948
N -1.9031 2.2625 -2.6121
C 2.5124 -1.7247 -0.8766
C -0.8253 -0.9628 2.0307
C 2.5983 1.1644 1.4696
C 1.8915 -2.1008 -2.0372
H 1.5839 3.0575 1.2196
H -2.1326 0.4027 2.9672
H -3.9142 1.4422 1.1019
H 0.5301 2.4439 -0.9054
C -3.6254 0.5854 0.4834
C 0.9764 -1.2305 -2.6712
H -4.5374 0.1109 0.1238
C 1.1593 1.7321 -0.3888
C 2.2641 -0.4524 -0.3040
H 3.4998 -0.7703 1.4327
N 0.6133 -2.4016 2.6572
O -2.9410 -0.3850 1.2215
H 3.0444 1.4423 2.4135
C 1.3799 0.4499 -0.9508
N -1.7271 0.4886 -1.1178
C -1.8340 0.1221 1.9568
SMILES: c1ccc2c(Oc3nsc(COCc4nnn[nH]4)n3)cccc2c1